Calculated conformers of CP(C)[C@@]1(NO)CC[C@@](F)(C(=O)Nc2nnno2)N1 (gas phase, atoms numbered as in the SMILES, hydrogens last, from a machine-learned potential, ±0.1 kcal/mol):

conformer,shape,energy above the lowest (kcal/mol)
1,C1-P2-C4-N5 -171°; P2-C4-N5-O6 -72°; C4-N5-O6-H27 111°; C8-C9-C11-O12 48°; C9-C11-N13-C14 -179°,0.00
2,C1-P2-C4-N5 75°; P2-C4-N5-O6 73°; C4-N5-O6-H27 -109°; C8-C9-C11-O12 57°; C9-C11-N13-C14 179°,1.45
3,C1-P2-C4-N5 63°; P2-C4-N5-O6 -173°; C4-N5-O6-H27 44°; C8-C9-C11-O12 91°; C9-C11-N13-C14 177°; hydrogen bond O6-H···N19 2.16 Å,2.50
4,C1-P2-C4-N5 25°; P2-C4-N5-O6 55°; C4-N5-O6-H27 129°; C8-C9-C11-O12 83°; C9-C11-N13-C14 176°,2.56
5,C1-P2-C4-N5 -42°; P2-C4-N5-O6 -168°; C4-N5-O6-H27 -125°; C8-C9-C11-O12 38°; C9-C11-N13-C14 -177°,3.54